# Conformers (calculated, gas phase, atoms numbered as in the SMILES, hydrogens last, machine-learned potential, ±0.4 kJ/mol)

## O=C(/C=C\c1ccc(Cl)cc1)CCl

conformer,shape,relative energy (kJ/mol)
1,O1-C2-C3-C4 3°; C3-C4-C5-C6 1°; O1-C2-C12-Cl13 -123°,0.00
2,O1-C2-C3-C4 -15°; C3-C4-C5-C6 -172°; O1-C2-C12-Cl13 129°,0.03
3,O1-C2-C3-C4 -13°; C3-C4-C5-C6 -164°; O1-C2-C12-Cl13 -125°,0.49
4,O1-C2-C3-C4 130°; C3-C4-C5-C6 149°; O1-C2-C12-Cl13 -30°,1.82
5,O1-C2-C3-C4 141°; C3-C4-C5-C6 132°; O1-C2-C12-Cl13 132°,2.15

## COc1cccc(/N=N/[C@H]2CO[C@H](S(=O)(=O)CCO)O2)c1

conformer,shape,relative energy (kJ/mol)
1,C1-O2-C3-C4 0°; C6-C7-N8-N9 -4°; N8-N9-C10-C11 114°; O12-C13-S14-O15 170°; C13-S14-C17-C18 76°; hydrogen bond O19-H···O15 2.05 Å,0.00
2,C1-O2-C3-C4 -1°; C6-C7-N8-N9 2°; N8-N9-C10-C11 120°; O12-C13-S14-O15 -56°; C13-S14-C17-C18 89°; hydrogen bond O19-H···O15 2.07 Å,0.85
3,C1-O2-C3-C4 1°; C6-C7-N8-N9 0°; N8-N9-C10-C11 -98°; O12-C13-S14-O15 -57°; C13-S14-C17-C18 -79°,4.45
4,C1-O2-C3-C4 -1°; C6-C7-N8-N9 -6°; N8-N9-C10-C11 110°; O12-C13-S14-O15 59°; C13-S14-C17-C18 -164°; hydrogen bond O19-H···O16 2.09 Å,11.15
5,C1-O2-C3-C4 0°; C6-C7-N8-N9 3°; N8-N9-C10-C11 -97°; O12-C13-S14-O15 -55°; C13-S14-C17-C18 -175°,13.59

## O/N=C\[C@H](CNc1ccccc1)Oc1nnn[nH]1

conformer,shape,relative energy (kJ/mol)
1,H19-O1-N2-C3 -177°; N2-C3-C4-C5 -76°; C3-C4-C5-N6 -65°; C4-C5-N6-C7 -78°; C5-N6-C7-C8 -49°,0.00
2,H19-O1-N2-C3 -176°; N2-C3-C4-C5 -77°; C3-C4-C5-N6 178°; C4-C5-N6-C7 -63°; C5-N6-C7-C8 -23°,3.03
3,H19-O1-N2-C3 -177°; N2-C3-C4-C5 -77°; C3-C4-C5-N6 -58°; C4-C5-N6-C7 -99°; C5-N6-C7-C8 2°,4.23
4,H19-O1-N2-C3 -175°; N2-C3-C4-C5 -79°; C3-C4-C5-N6 178°; C4-C5-N6-C7 179°; C5-N6-C7-C8 19°,8.79
5,H19-O1-N2-C3 -177°; N2-C3-C4-C5 -81°; C3-C4-C5-N6 -60°; C4-C5-N6-C7 -179°; C5-N6-C7-C8 -19°,8.96

## COCCC(=S)OCCO

conformer,shape,relative energy (kJ/mol)
1,C1-O2-C3-C4 -178°; O2-C3-C4-C5 58°; C3-C4-C5-S6 79°; C4-C5-O7-C8 165°; C5-O7-C8-C9 -80°; hydrogen bond O10-H···O2 2.02 Å,0.00
2,C1-O2-C3-C4 -71°; O2-C3-C4-C5 -59°; C3-C4-C5-S6 -93°; C4-C5-O7-C8 -165°; C5-O7-C8-C9 129°; hydrogen bond O10-H···O2 1.96 Å,6.13
3,C1-O2-C3-C4 68°; O2-C3-C4-C5 52°; C3-C4-C5-S6 -117°; C4-C5-O7-C8 -178°; C5-O7-C8-C9 179°,14.23
4,C1-O2-C3-C4 -179°; O2-C3-C4-C5 -178°; C3-C4-C5-S6 -99°; C4-C5-O7-C8 -179°; C5-O7-C8-C9 -89°,17.70
5,C1-O2-C3-C4 -76°; O2-C3-C4-C5 -179°; C3-C4-C5-S6 97°; C4-C5-O7-C8 178°; C5-O7-C8-C9 -179°,18.39